Computed positions (Å), relaxed molecules. Atoms in the order of the SMILES, hydrogens last

COC/C=C/CC=O:

Positions:
C1 2.403 0.704 0.754
O2 2.452 0.607 -0.654
C3 1.208 0.922 -1.253
C4 0.180 -0.140 -1.017
C5 -0.973 0.075 -0.385
C6 -2.000 -0.978 -0.135
C7 -2.363 -1.131 1.320
O8 -1.894 -0.470 2.214
H9 2.138 1.720 1.064
H10 3.397 0.466 1.122
H11 1.679 0.010 1.186
H12 0.840 1.885 -0.882
H13 1.417 1.021 -2.318
H14 0.429 -1.135 -1.372
H15 -1.193 1.067 -0.006
H16 -1.669 -1.953 -0.503
H17 -2.934 -0.762 -0.665
H18 -3.119 -1.908 1.534

Double bonds: C4=C5, C7=O8

C=C/C=C\OCC#N:

Positions:
C1 2.703 0.200 1.800
C2 1.641 0.360 1.001
C3 0.676 -0.694 0.747
C4 -0.393 -0.573 -0.046
O5 -0.684 0.610 -0.675
C6 -1.595 0.490 -1.739
C7 -2.937 0.081 -1.286
N8 -3.982 -0.261 -0.929
H9 3.405 1.003 1.969
H10 2.887 -0.740 2.302
H11 1.473 1.310 0.509
H12 0.815 -1.649 1.236
H13 -1.098 -1.380 -0.201
H14 -1.663 1.470 -2.203
H15 -1.247 -0.228 -2.484

Double bonds: C1=C2, C3=C4
Triple bond: C7#N8

CC(=O)O[C@@H](CO)C(C)(C)C:

Positions:
C1 3.433 -0.819 -0.196
C2 2.291 -0.222 0.571
O3 2.371 0.183 1.709
O4 1.168 -0.219 -0.148
C5 -0.047 0.219 0.520
C6 0.010 1.724 0.805
O7 0.310 2.026 2.147
C8 -1.209 -0.239 -0.368
C9 -1.213 0.516 -1.696
C10 -1.081 -1.739 -0.635
C11 -2.519 0.004 0.381
H12 3.380 -0.537 -1.244
H13 3.360 -1.903 -0.134
H14 4.372 -0.501 0.245
H15 -0.101 -0.304 1.478
H16 -0.958 2.178 0.607
H17 0.731 2.176 0.116
H18 1.114 1.537 2.357
H19 -2.031 0.158 -2.323
H20 -0.279 0.360 -2.236
H21 -1.351 1.587 -1.551
H22 -1.041 -2.297 0.303
H23 -1.948 -2.089 -1.197
H24 -0.186 -1.968 -1.208
H25 -2.524 -0.515 1.340
H26 -3.352 -0.376 -0.212
H27 -2.703 1.060 0.568

Double bond: C2=O3